**Electron affinities of radicals (computed, isolated molecules, 298.15 K, ±1.8 kJ/mol)**

radical     anion        electron affinity (kJ/mol)
CC(CF)C[S]  CC(CF)C[S-]  216.3